**Reaction thermochemistry (calculated, isolated molecules, 298.15 K, ±0.02 to 0.06 eV)**

reaction	ΔH (eV)	ΔG (eV)
CN(C)C1CCCC1O -> CN(C)C1CCCC1=O + hydrogen, [H][H]	0.728	0.333
CN(C)C1CCCC1O + chlorine, ClCl -> CN(CCl)C1CCCC1O + hydrogen chloride, Cl	-1.478	-1.465
CN(C)C1CCCC1O -> CN(C)C1C=CCC1 + water, O	0.506	0.014
CN(C)C1CCCC1O -> CN(C)C1=CCCC1 + water, O	0.276	-0.235
CN(C)C1CCCC1O + chlorine, ClCl -> CN(C)C1CCCC1(O)Cl + hydrogen chloride, Cl	-1.459	-1.432
C#CC(C=C)OC(=O)CC1CO1 + chlorine, ClCl -> C#CC(Cl)(C=C)OC(=O)CC1CO1 + hydrogen chloride, Cl	-1.041	-0.994
C#CC(C=C)OC(=O)CC1CO1 + hydrogen chloride, Cl -> C#CC(OC(=O)CC1CO1)C(C)Cl	-0.760	-0.284
C#CC(C=C)OC(=O)CC1CO1 + 1,3-butadiene, C=CC=C -> C#CC(OC(=O)CC1CO1)C1CC=CCC1	-1.829	-1.168
C#CC(C=C)OC(=O)CC1CO1 + chlorine, ClCl -> C#CC(C=C)OC(=O)CC1(Cl)CO1 + hydrogen chloride, Cl	-1.334	-1.279
C#CC(C=C)OC(=O)CC1CO1 + water, O -> C#CC(O)C=C + carboxymethyloxirane, O=C(O)CC1CO1	0.101	0.023
C#CC(C=C)OC(=O)CC1CO1 + hydrogen, [H][H] -> C#CC(CC)OC(=O)CC1CO1	-1.416	-1.014
C#CC(C=C)OC(=O)CC1CO1 + hydrogen, [H][H] -> C=CC(C=C)OC(=O)CC1CO1	-1.882	-1.504
C#CC(C=C)OC(=O)CC1CO1 + hydrogen chloride, Cl -> C#CC(CCCl)OC(=O)CC1CO1	-0.731	-0.260
(4-fluorophenyl)benzene, Fc1ccc(-c2ccccc2)cc1 + chlorine, ClCl -> Fc1ccc(-c2ccccc2Cl)cc1 + hydrogen chloride, Cl	-1.203	-1.197
(4-fluorophenyl)benzene, Fc1ccc(-c2ccccc2)cc1 + nitric acid, O[N+](=O)[O-] -> O=[N+]([O-])c1cccc(-c2ccc(F)cc2)c1 + water, O	-1.317	-1.271
(4-fluorophenyl)benzene, Fc1ccc(-c2ccccc2)cc1 + chlorine, ClCl -> Fc1ccc(-c2ccccc2)c(Cl)c1 + hydrogen chloride, Cl	-1.171	-1.165
(4-fluorophenyl)benzene, Fc1ccc(-c2ccccc2)cc1 + nitric acid, O[N+](=O)[O-] -> O=[N+]([O-])c1cc(-c2ccccc2)ccc1F + water, O	-1.013	-0.971
CC(C)CNS(=O)(=O)CC(C)(C)C + chlorine, ClCl -> CC(C)(C)CS(=O)(=O)NCC(C)(C)Cl + hydrogen chloride, Cl	-1.472	-1.406
CC(C)CNS(=O)(=O)CC(C)(C)C + methane, C -> propane, CCC + CCNS(=O)(=O)CC(C)(C)C	0.209	0.119
CC(C)CNS(=O)(=O)CC(C)(C)C + chlorine, ClCl -> CC(C)C(Cl)NS(=O)(=O)CC(C)(C)C + hydrogen chloride, Cl	-1.449	-1.389
C=COCC(=C)P(C)C + hydrogen bromide, Br -> C=C(COCCBr)P(C)C	-0.541	-0.066
C=COCC(=C)P(C)C + hydrogen chloride, Cl -> C=C(COC(C)Cl)P(C)C	-0.756	-0.303
C=COCC(=C)P(C)C + bromine, BrBr -> C=C(COC(Br)CBr)P(C)C	-1.251	-0.743
C=COCC(=C)P(C)C + 1,3-butadiene, C=CC=C -> C=COCC1(P(C)C)CC=CCC1	-1.664	-0.986
C=COCC(=C)P(C)C + 1,3-butadiene, C=CC=C -> C=C(COC1CC=CCC1)P(C)C	-1.632	-0.991
C=COCC(=C)P(C)C + hydrogen, [H][H] -> C=COCC(C)P(C)C	-1.307	-0.941
C=COCC(=C)P(C)C + hydrogen chloride, Cl -> C=COCC(C)(Cl)P(C)C	-0.738	-0.260
C=COCC(=C)P(C)C + chlorine, ClCl -> C=COC(Cl)C(=C)P(C)C + hydrogen chloride, Cl	-1.302	-1.260
O=C(Nc1ncnc2c1CCNCC2)Nc1onc(S)c1[N+](=O)[O-] + water, O -> Nc1ncnc2c1CCNCC2 + O=C(O)Nc1onc(S)c1[N+](=O)[O-]	0.133	0.000
O=C(Nc1ncnc2c1CCNCC2)Nc1onc(S)c1[N+](=O)[O-] + chlorine, ClCl -> O=C(Nc1nc(Cl)nc2c1CCNCC2)Nc1onc(S)c1[N+](=O)[O-] + hydrogen chloride, Cl	-1.205	-1.177
O=C(Nc1ncnc2c1CCNCC2)Nc1onc(S)c1[N+](=O)[O-] + chlorine, ClCl -> O=C(Nc1ncnc2c1CC(Cl)NCC2)Nc1onc(S)c1[N+](=O)[O-] + hydrogen chloride, Cl	-1.428	-1.399
O=C(Nc1ncnc2c1CCNCC2)Nc1onc(S)c1[N+](=O)[O-] + water, O -> Nc1onc(S)c1[N+](=O)[O-] + O=C(O)Nc1ncnc2c1CCNCC2	-0.166	-0.288
O=C(Nc1ncnc2c1CCNCC2)Nc1onc(S)c1[N+](=O)[O-] + chlorine, ClCl -> O=C(Nc1ncnc2c1CCNCC2Cl)Nc1onc(S)c1[N+](=O)[O-] + hydrogen chloride, Cl	-1.154	-1.119
O=C(Nc1ncnc2c1CCNCC2)Nc1onc(S)c1[N+](=O)[O-] + 3 hydrogen, [H][H] -> Nc1c(S)noc1NC(=O)Nc1ncnc2c1CCNCC2 + 2 water, O	-4.709	-4.593
O=C(Nc1ncnc2c1CCNCC2)Nc1onc(S)c1[N+](=O)[O-] + nitric acid, O[N+](=O)[O-] -> O=C(Nc1nc([N+](=O)[O-])nc2c1CCNCC2)Nc1onc(S)c1[N+](=O)[O-] + water, O	-0.890	-0.842